## Enthalpies of isomers (computed, isolated molecules, 298.15 K)

### C15H26N4S (±1.3 kJ/mol)

isomer: relative enthalpy (kJ/mol)
c1nn[nH]c1NC[C@@H]1CCCCS[C@@H]2CCCCC[C@H]12: 0.0
c1nn[nH]c1NC[C@@H]1CCCCS[C@H]2CCCCC[C@H]12: 4.3
c1nn[nH]c1NC[C@@H]1CCCCS[C@H]2CCCCC[C@@H]12: 7.1
c1nn[nH]c1NC[C@@H]1CCCCS[C@@H]2CCCCC[C@@H]12: 14.4

### C8H15NS2 (±0.9 kJ/mol)

C1C[C@@H]2CSCC[C@@H]2SCN1: 0.0
C1C[C@@H]2CSCC[C@H]2SCN1: 11.3

### C10H16Si (±2 kJ/mol)

C#C[C@@H]1CCC=C1[Si](C)(C)C: 0.0
C#C/C=C(/C1CC1)[Si](C)(C)C: 90.9

### C8H15N (±0.8 kJ/mol)

CCC/N=C/C1CCC1: 0.0
CCC/N=C\C1CCC1: 14.9

### C13H18O (±1 kJ/mol)

C=C/C=C(/C(=O)C1CCC1)C1CCC1: 0.0
C=C/C=C(\C(=O)C1CCC1)C1CCC1: 3.8

### C11H15ClN2O2S (±3 kJ/mol)

C[C@@](Cl)(c1cc(C(N)=O)co1)[C@H]1C[C@@H](S)CN1: 0.0
CS[C@@H](C(=O)CCc1cc(Cl)cnn1)[C@H](C)O: 95.5